## Computed conformers (gas phase, atoms numbered as in the SMILES, hydrogens last, ±0.004 eV)

### C1CO[C@@H]2C[C@@H]3CNC[C@]32C1

| conformer | shape | energy above the lowest (eV) |
| --- | --- | --- |
| 1 | C5 on C4 axial; C9 on C10 equatorial; C6 on C10 axial | 0.000 |
| 2 | C5 on C4 axial; C9 on C10 equatorial; C6 on C10 axial | 0.002 |
| 3 | differs in other angles | 0.116 |
| 4 | differs in other angles | 0.216 |
| 5 | differs in other angles | 0.218 |

### C1CO[C@@H]2C[C@H]3CNC[C@]32C1

| conformer | shape | energy above the lowest (eV) |
| --- | --- | --- |
| 1 | differs in other angles | 0.000 |
| 2 | differs in other angles | 0.002 |
| 3 | differs in other angles | 0.080 |
| 4 | differs in other angles | 0.137 |
| 5 | differs in other angles | 0.224 |

### N[C@@H](C(=O)NCCF)C1CC1

| conformer | shape | energy above the lowest (eV) |
| --- | --- | --- |
| 1 | H12-N1-C2-C3 78°; N1-C2-C3-O4 -160°; C2-C3-N5-C6 172°; C3-N5-C6-C7 -83°; N5-C6-C7-F8 -64° | 0.000 |
| 2 | H12-N1-C2-C3 -77°; N1-C2-C3-O4 159°; C2-C3-N5-C6 178°; C3-N5-C6-C7 -82°; N5-C6-C7-F8 -64° | 0.059 |
| 3 | H12-N1-C2-C3 164°; N1-C2-C3-O4 167°; C2-C3-N5-C6 -174°; C3-N5-C6-C7 82°; N5-C6-C7-F8 65° | 0.063 |
| 4 | H12-N1-C2-C3 41°; N1-C2-C3-O4 -35°; C2-C3-N5-C6 -178°; C3-N5-C6-C7 82°; N5-C6-C7-F8 64° | 0.070 |
| 5 | H12-N1-C2-C3 34°; N1-C2-C3-O4 -39°; C2-C3-N5-C6 -176°; C3-N5-C6-C7 87°; N5-C6-C7-F8 63°; hydrogen bond N1-H···O4 2.20 Å | 0.097 |

### BCCC

| conformer | shape | energy above the lowest (eV) |
| --- | --- | --- |
| 1 | H5-B1-C2-C3 -167°; B1-C2-C3-C4 69° | 0.000 |
| 2 | H5-B1-C2-C3 -168°; B1-C2-C3-C4 -174° | 0.004 |
| 3 | H5-B1-C2-C3 87°; B1-C2-C3-C4 180° | 0.054 |

### O=C(O)C/C=N/C(=O)Cc1ccc(F)cc1

| conformer | shape | energy above the lowest (eV) |
| --- | --- | --- |
| 1 | O1-C2-O3-H17 1°; O1-C2-C4-C5 10°; C2-C4-C5-N6 -119°; C5-N6-C7-O8 82°; N6-C7-C9-C10 85° | 0.000 |
| 2 | O1-C2-O3-H17 0°; O1-C2-C4-C5 -1°; C2-C4-C5-N6 124°; C5-N6-C7-O8 -52°; N6-C7-C9-C10 83° | 0.053 |
| 3 | O1-C2-O3-H17 0°; O1-C2-C4-C5 4°; C2-C4-C5-N6 126°; C5-N6-C7-O8 -50°; N6-C7-C9-C10 80° | 0.053 |
| 4 | O1-C2-O3-H17 -177°; O1-C2-C4-C5 173°; C2-C4-C5-N6 3°; C5-N6-C7-O8 1°; N6-C7-C9-C10 66°; hydrogen bond O3-H···N6 1.74 Å | 0.068 |

### COc1cc(COc2c[nH]c(N)c2)cc(N(C)C=O)c1

| conformer | shape | energy above the lowest (eV) |
| --- | --- | --- |
| 1 | C1-O2-C3-C4 179°; C4-C5-C6-O7 -158°; C5-C6-O7-C8 71°; C6-O7-C8-C9 0°; N10-C11-N12-H29 144° | 0.000 |
| 2 | C1-O2-C3-C4 0°; C4-C5-C6-O7 -158°; C5-C6-O7-C8 73°; C6-O7-C8-C9 -5°; N10-C11-N12-H29 84° | 0.003 |
| 3 | C1-O2-C3-C4 179°; C4-C5-C6-O7 -156°; C5-C6-O7-C8 -177°; C6-O7-C8-C9 -1°; N10-C11-N12-H29 122° | 0.037 |
| 4 | C1-O2-C3-C4 0°; C4-C5-C6-O7 162°; C5-C6-O7-C8 -75°; C6-O7-C8-C9 -176°; N10-C11-N12-H29 -106° | 0.047 |
| 5 | C1-O2-C3-C4 -179°; C4-C5-C6-O7 158°; C5-C6-O7-C8 -74°; C6-O7-C8-C9 -177°; N10-C11-N12-H29 -115° | 0.053 |